Computed geometry and vibrations of C#C[C@]1(C)N(C)[C@H]2C[C@@H](SC)CC[C@@]21CC, C14H23NS (isolated molecules, Å, at the energy minimum)

39
C#C[C@]1(C)N(C)[C@H]2C[C@@H](SC)CC[C@@]21CC C14H23NS
H 1.2719 -2.3970 2.8959
H 1.3896 1.1341 1.6291
C 0.3600 -1.4283 1.1922
H 0.8810 -2.0252 -3.5079
C -0.7529 1.3346 1.3685
C 2.5530 -1.9482 -0.8017
C 2.6902 1.1656 -2.3363
C 2.1587 0.2703 -1.7259
H -2.1042 -1.0680 0.2056
H -3.4068 3.5649 0.9082
H -4.5580 3.0641 2.1556
H 2.4315 -1.5728 1.8589
C 0.6660 1.0566 0.8168
C -1.8687 -0.2118 -0.4267
H -0.9315 0.7097 2.2449
H 1.3968 -0.6461 2.9365
H 2.1304 -2.7728 -0.2352
H -0.8340 -1.6363 -3.3836
C 0.1657 -1.3156 -3.0935
H 0.2759 -2.3757 0.6618
C 1.4282 -1.5135 2.2780
H -0.2895 0.6918 -1.4816
H 3.1614 1.9555 -2.8672
C -1.9163 1.1129 0.3731
H 0.9360 1.8033 0.0683
H -0.7998 2.3673 1.7167
S -3.5286 1.1752 1.1975
H -2.8289 3.0816 2.5236
H 3.4392 -1.5695 -0.2949
C -0.4507 -0.2508 -0.9294
H 0.3620 -0.3265 -3.5266
H -0.6047 -1.2757 1.6751
H 2.8613 -2.3229 -1.7779
C -3.5653 2.8897 1.7473
C 0.6088 -0.3137 0.1704
N 0.2546 -1.3199 -1.6482
C 1.5296 -0.8447 -1.0034
H -2.6102 -0.1686 -1.2253
H -1.9016 1.9263 -0.3587

Frequencies (harmonic, cm-1): 44, 67, 100, 112, 127, 148, 149, 172, 177, 199, 211, 227, 241, 252, 265, 275, 329, 336, 345, 372, 380, 427, 439, 476, 499, 508, 601, 626, 634, 639, 656, 663, 738, 763, 783, 789, 829, 855, 895, 938, 951, 957, 970, 972, 994, 1018, 1035, 1061, 1088, 1100, 1109, 1142, 1142, 1152, 1169, 1182, 1202, 1216, 1236, 1246, 1263, 1273, 1294, 1307, 1322, 1349, 1353, 1357, 1366, 1376, 1384, 1407, 1416, 1444, 1468, 1475, 1488, 1491, 1494, 1497, 1499, 1503, 1507, 1511, 1513, 1521, 1534, 2152, 2908, 2978, 3019, 3042, 3042, 3046, 3046, 3049, 3054, 3067, 3079, 3086, 3097, 3099, 3106, 3116, 3117, 3118, 3126, 3129, 3143, 3153, 3458
Zero-point energy: 902.4 kJ/mol
Entropy at 298.15 K (vibrations below 60 cm^-1 counted as 60): 551.1 J/(mol K)
Rotational constants (GHz): 0.803, 0.303, 0.280